Bonds broken and formed, computed (gas phase, 298.15 K, bond dissociation enthalpies in kcal/mol, ±0.6 kcal/mol):

COC(=O)c1ccc(P(C)C)cc1 + ammonia (N) -> COC(=O)c1ccc(N)cc1 + CPC
Broken: C-P in COC(=O)c1ccc(P(C)C)cc1 85.1, N-H in ammonia (N) 107.2
Formed: C-N in COC(=O)c1ccc(N)cc1 105.7, P-H in CPC 80.1
ΔH = 192.3 - 185.8 = 6.5 kcal/mol

COC(=O)c1ccc([N+](=O)[O-])cc1 + hydrogen sulfide (S) -> O=C(OCS)c1ccc([N+](=O)[O-])cc1 + hydrogen ([H][H])
Broken: C-H in COC(=O)c1ccc([N+](=O)[O-])cc1 99.5, S-H in hydrogen sulfide (S) 90.9
Formed: C-S in O=C(OCS)c1ccc([N+](=O)[O-])cc1 74.4, H-H in hydrogen ([H][H]) 104.1
ΔH = 190.4 - 178.5 = 11.9 kcal/mol

COCc1ccc([N+](=O)[O-])cc1 + chlorine (ClCl) -> hydrogen chloride (Cl) + COCc1ccc([N+](=O)[O-])c(Cl)c1
Broken: H-C in COCc1ccc([N+](=O)[O-])cc1 115.5, Cl-Cl in chlorine (ClCl) 57.8
Formed: H-Cl in hydrogen chloride (Cl) 103.0, C-Cl in COCc1ccc([N+](=O)[O-])c(Cl)c1 92.6
ΔH = 173.3 - 195.6 = -22.3 kcal/mol